Geometry, computed (isolated molecules, Å, at the energy minimum)

39
C12H17ClN6O2S
H 0.1760 -1.5108 -0.6937
N 1.4606 1.3501 2.5075
C -2.1482 0.3949 1.8120
N 0.1300 -0.3029 -4.3268
S -0.8300 1.2717 -0.3626
H -1.0428 -2.9325 3.9568
H -1.7313 1.1120 2.5227
H 1.0230 -1.9799 1.5063
H 4.3122 1.3094 -3.4966
N 0.3928 -0.5588 -2.9592
H -1.5419 -1.3703 0.7635
H 0.6767 0.5088 -4.5996
C 0.0248 0.0723 0.7211
O 1.6188 -1.7405 0.7759
N -2.9587 2.4280 0.7450
H 3.3131 0.0759 0.4818
C 3.6324 0.8807 -2.7717
C 1.8509 -0.2368 -1.0358
H -3.9113 2.3265 1.0839
H -0.4188 -0.3259 -2.4091
H -1.8551 -3.0750 2.3998
C 1.5867 -0.0858 -2.4165
H -2.5256 3.8665 -0.3926
N -0.5644 -1.4456 2.5765
C 0.8864 -0.9209 -0.1039
H -0.1929 -0.8254 3.2879
H -2.4138 -1.8791 3.5781
Cl -3.5692 0.1084 -0.4941
C -2.4222 1.1249 0.5083
C -1.1048 -0.6676 1.4779
H -3.0654 -0.0298 2.2154
O -3.0991 3.1028 -0.5028
C 3.0722 0.2101 -0.5629
C -1.5292 -2.3710 3.1636
C 3.9852 0.7919 -1.4393
H 4.9451 1.1466 -1.0971
H 0.5217 -1.0763 -4.8492
N 2.4611 0.4549 -3.2602
C 0.8551 0.7985 1.6898

Structure: CN[C@H]1C[C@@](Cl)(NO)S[C@]1(C#N)[C@H](O)c1cccnc1NN